Calculated conformers (gas phase, atoms numbered as in the SMILES, hydrogens last, from a machine-learned potential, ±0.1 kcal/mol)

**CC(C)(C)[C@@]12CC[C@H]1CC[C@H](C(F)(F)F)N2**

{"conformer": "1", "shape": "C1-C2-C5-C6 -53°; C10-C11-C12-F13 59°; C2 on C5 axial; C6 on C5 equatorial; C7 on C8 equatorial; C12 on C11 equatorial", "energy_above_the_lowest_kcal_per_mol": 0.00}
{"conformer": "2", "shape": "C1-C2-C5-C6 -54°; C10-C11-C12-F13 171°; C2 on C5 axial; C6 on C5 equatorial; C7 on C8 equatorial; C12 on C11 equatorial", "energy_above_the_lowest_kcal_per_mol": 1.42}
{"conformer": "3", "shape": "C1-C2-C5-C6 -51°; C10-C11-C12-F13 -57°", "energy_above_the_lowest_kcal_per_mol": 3.47}
{"conformer": "4", "shape": "C1-C2-C5-C6 107°; C10-C11-C12-F13 51°; C2 on C5 axial; C6 on C5 equatorial; C7 on C8 equatorial; C12 on C11 equatorial", "energy_above_the_lowest_kcal_per_mol": 5.06}

**COc1cc(C=O)ccn1**

{"conformer": "1", "shape": "C1-O2-C3-C4 180°; C4-C5-C6-O7 -179°", "energy_above_the_lowest_kcal_per_mol": 0.00}
{"conformer": "2", "shape": "C1-O2-C3-C4 180°; C4-C5-C6-O7 1°", "energy_above_the_lowest_kcal_per_mol": 0.49}
{"conformer": "3", "shape": "C1-O2-C3-C4 -1°; C4-C5-C6-O7 0°", "energy_above_the_lowest_kcal_per_mol": 3.79}

**Cc1ccc(/N=N/[C@@]2(Cl)CCC[C@@H](/C=C/CCc3cncs3)C2)o1**

{"conformer": "1", "shape": "C4-C5-N6-N7 -180°; N6-N7-C8-Cl9 1°; C12-C13-C14-C15 121°; C14-C15-C16-C17 111°; C15-C16-C17-C18 -59°; N7 on C8 equatorial; Cl9 on C8 axial; C14 on C13 equatorial", "energy_above_the_lowest_kcal_per_mol": 0.00}
{"conformer": "2", "shape": "C4-C5-N6-N7 -180°; N6-N7-C8-Cl9 1°; C12-C13-C14-C15 1°; C14-C15-C16-C17 113°; C15-C16-C17-C18 -59°; N7 on C8 equatorial; Cl9 on C8 axial; C14 on C13 equatorial", "energy_above_the_lowest_kcal_per_mol": 0.70}
{"conformer": "3", "shape": "C4-C5-N6-N7 0°; N6-N7-C8-Cl9 174°; C12-C13-C14-C15 -120°; C14-C15-C16-C17 118°; C15-C16-C17-C18 179°; N7 on C8 equatorial; Cl9 on C8 axial; C14 on C13 equatorial", "energy_above_the_lowest_kcal_per_mol": 2.04}
{"conformer": "4", "shape": "C4-C5-N6-N7 4°; N6-N7-C8-Cl9 54°; C12-C13-C14-C15 121°; C14-C15-C16-C17 115°; C15-C16-C17-C18 179°; N7 on C8 equatorial; Cl9 on C8 axial; C14 on C13 equatorial", "energy_above_the_lowest_kcal_per_mol": 2.67}
{"conformer": "5", "shape": "C4-C5-N6-N7 179°; N6-N7-C8-Cl9 170°; C12-C13-C14-C15 122°; C14-C15-C16-C17 2°; C15-C16-C17-C18 178°; N7 on C8 equatorial; Cl9 on C8 axial; C14 on C13 equatorial", "energy_above_the_lowest_kcal_per_mol": 2.78}

**Cc1ccc(/N=N/[C@@]2(Cl)CCC[C@H](/C=C/CCc3cncs3)C2)o1**

{"conformer": "1", "shape": "C4-C5-N6-N7 3°; N6-N7-C8-Cl9 103°; C12-C13-C14-C15 124°; C14-C15-C16-C17 -111°; C15-C16-C17-C18 55°; N7 on C8 axial; Cl9 on C8 equatorial; C14 on C13 equatorial", "energy_above_the_lowest_kcal_per_mol": 0.00}
{"conformer": "2", "shape": "C4-C5-N6-N7 179°; N6-N7-C8-Cl9 -2°; C12-C13-C14-C15 -121°; C14-C15-C16-C17 118°; C15-C16-C17-C18 179°; N7 on C8 axial; Cl9 on C8 equatorial; C14 on C13 equatorial", "energy_above_the_lowest_kcal_per_mol": 0.70}
{"conformer": "3", "shape": "C4-C5-N6-N7 -1°; N6-N7-C8-Cl9 -99°; C12-C13-C14-C15 -122°; C14-C15-C16-C17 113°; C15-C16-C17-C18 -59°; N7 on C8 axial; Cl9 on C8 equatorial; C14 on C13 equatorial", "energy_above_the_lowest_kcal_per_mol": 0.73}
{"conformer": "4", "shape": "C4-C5-N6-N7 -179°; N6-N7-C8-Cl9 -57°; C12-C13-C14-C15 -3°; C14-C15-C16-C17 113°; C15-C16-C17-C18 58°; N7 on C8 axial; Cl9 on C8 equatorial; C14 on C13 equatorial", "energy_above_the_lowest_kcal_per_mol": 0.76}
{"conformer": "5", "shape": "C4-C5-N6-N7 -5°; N6-N7-C8-Cl9 -102°; C12-C13-C14-C15 -6°; C14-C15-C16-C17 6°; C15-C16-C17-C18 64°; N7 on C8 axial; Cl9 on C8 equatorial; C14 on C13 equatorial", "energy_above_the_lowest_kcal_per_mol": 2.00}

**Cc1ccc(/N=N/[C@@]2(Cl)CCC[C@H](/C=C\CCc3cncs3)C2)o1**

{"conformer": "1", "shape": "C4-C5-N6-N7 -5°; N6-N7-C8-Cl9 -107°; C12-C13-C14-C15 126°; C14-C15-C16-C17 -5°; C15-C16-C17-C18 -69°; N7 on C8 axial; Cl9 on C8 equatorial; C14 on C13 equatorial", "energy_above_the_lowest_kcal_per_mol": 0.00}
{"conformer": "2", "shape": "C4-C5-N6-N7 -178°; N6-N7-C8-Cl9 19°; C12-C13-C14-C15 142°; C14-C15-C16-C17 117°; C15-C16-C17-C18 -70°", "energy_above_the_lowest_kcal_per_mol": 3.10}
{"conformer": "3", "shape": "C4-C5-N6-N7 177°; N6-N7-C8-Cl9 89°; C12-C13-C14-C15 119°; C14-C15-C16-C17 103°; C15-C16-C17-C18 -69°", "energy_above_the_lowest_kcal_per_mol": 3.94}
{"conformer": "4", "shape": "C4-C5-N6-N7 -180°; N6-N7-C8-Cl9 0°; C12-C13-C14-C15 125°; C14-C15-C16-C17 106°; C15-C16-C17-C18 58°", "energy_above_the_lowest_kcal_per_mol": 5.46}
{"conformer": "5", "shape": "C4-C5-N6-N7 -179°; N6-N7-C8-Cl9 169°; C12-C13-C14-C15 129°; C14-C15-C16-C17 -112°; C15-C16-C17-C18 -178°", "energy_above_the_lowest_kcal_per_mol": 6.46}

**CC(=O)Nc1cscc1C(N)=O**

{"conformer": "1", "shape": "C1-C2-N4-C5 -179°; C2-N4-C5-C6 -3°; C8-C9-C10-N11 11°; C9-C10-N11-H19 173°; hydrogen bond N4-H···O12 1.91 Å", "energy_above_the_lowest_kcal_per_mol": 0.00}
{"conformer": "2", "shape": "C1-C2-N4-C5 179°; C2-N4-C5-C6 -4°; C8-C9-C10-N11 152°; C9-C10-N11-H19 -170°", "energy_above_the_lowest_kcal_per_mol": 5.81}
{"conformer": "3", "shape": "C1-C2-N4-C5 0°; C2-N4-C5-C6 23°; C8-C9-C10-N11 -21°; C9-C10-N11-H19 -22°; hydrogen bond N4-H···O12 1.97 Å", "energy_above_the_lowest_kcal_per_mol": 6.45}